# Conformers (computed, isolated molecules, atoms numbered as in the SMILES, hydrogens last, ±0.004 eV)

## CC(=O)/C=C/C(=O)CC1CC1

conformer: shape | relative energy (eV)
1: C1-C2-C4-C5 0°; C4-C5-C6-O7 179°; C5-C6-C8-C9 -177°; C6-C8-C9-C10 159° | 0.000
2: C1-C2-C4-C5 -2°; C4-C5-C6-O7 -176°; C5-C6-C8-C9 76°; C6-C8-C9-C10 145° | 0.002
3: C1-C2-C4-C5 -1°; C4-C5-C6-O7 -176°; C5-C6-C8-C9 94°; C6-C8-C9-C10 -158° | 0.022
4: C1-C2-C4-C5 -179°; C4-C5-C6-O7 0°; C5-C6-C8-C9 70°; C6-C8-C9-C10 -91° | 0.032
5: C1-C2-C4-C5 1°; C4-C5-C6-O7 0°; C5-C6-C8-C9 -173°; C6-C8-C9-C10 88° | 0.037

## CC(=O)/C=C\C(=O)CC1CC1

1: C1-C2-C4-C5 -80°; C4-C5-C6-O7 -2°; C5-C6-C8-C9 -176°; C6-C8-C9-C10 158° | 0.000
2: C1-C2-C4-C5 178°; C4-C5-C6-O7 104°; C5-C6-C8-C9 170°; C6-C8-C9-C10 156° | 0.000
3: C1-C2-C4-C5 82°; C4-C5-C6-O7 0°; C5-C6-C8-C9 -175°; C6-C8-C9-C10 87° | 0.002
4: C1-C2-C4-C5 -173°; C4-C5-C6-O7 97°; C5-C6-C8-C9 -30°; C6-C8-C9-C10 157° | 0.015
5: C1-C2-C4-C5 172°; C4-C5-C6-O7 -96°; C5-C6-C8-C9 22°; C6-C8-C9-C10 -157° | 0.016

## C/C=C\C=[N+]=[N-]

conformer: shape; relative energy (eV)
1: C2-C3-C4-N5 -180°; 0.000
2: C2-C3-C4-N5 -32°; 0.071

## CN(C)[N@@]1C[C@@H]1c1ccc(C#N)cc1

conformer: shape | relative energy (eV)
1: C1-N2-N4-C5 89°; C5-C6-C7-C8 -50° | 0.000
2: C1-N2-N4-C5 113°; C5-C6-C7-C8 -52° | 0.265

## OCOCc1ccc(Cl)cc1

1: H12-O1-C2-O3 -64°; O1-C2-O3-C4 -66°; C2-O3-C4-C5 -67°; O3-C4-C5-C6 125° | 0.000
2: H12-O1-C2-O3 -66°; O1-C2-O3-C4 -67°; C2-O3-C4-C5 -177°; O3-C4-C5-C6 41° | 0.026
3: H12-O1-C2-O3 -60°; O1-C2-O3-C4 -62°; C2-O3-C4-C5 100°; O3-C4-C5-C6 -106° | 0.061
4: H12-O1-C2-O3 70°; O1-C2-O3-C4 -87°; C2-O3-C4-C5 70°; O3-C4-C5-C6 55° | 0.084
5: H12-O1-C2-O3 -96°; O1-C2-O3-C4 60°; C2-O3-C4-C5 61°; O3-C4-C5-C6 48° | 0.089

## O=CN(Cc1ccccc1)C[C@@H]1CO1

1: O1-C2-N3-C4 179°; C2-N3-C4-C5 118°; N3-C4-C5-C6 114°; C2-N3-C11-C12 106°; N3-C11-C12-C13 146° | 0.000
2: O1-C2-N3-C4 4°; C2-N3-C4-C5 98°; N3-C4-C5-C6 102°; C2-N3-C11-C12 124°; N3-C11-C12-C13 151° | 0.013
3: O1-C2-N3-C4 180°; C2-N3-C4-C5 119°; N3-C4-C5-C6 -57°; C2-N3-C11-C12 -78°; N3-C11-C12-C13 -97° | 0.055
4: O1-C2-N3-C4 1°; C2-N3-C4-C5 102°; N3-C4-C5-C6 114°; C2-N3-C11-C12 -82°; N3-C11-C12-C13 144° | 0.066
5: O1-C2-N3-C4 180°; C2-N3-C4-C5 115°; N3-C4-C5-C6 125°; C2-N3-C11-C12 88°; N3-C11-C12-C13 -96° | 0.081